Bond lengths and angles of C1CC[C@@H]2CO[C@@H]3CNCS[C@@H]3[C@H]2CC1, computed (gas phase, atoms numbered as in the SMILES, hydrogens last):

bond	length (Å)
C1-C2	1.525
C2-C3	1.527
C3-C4	1.531
C4-C5	1.518
C5-O6	1.419
O6-C7	1.422
C7-C8	1.532
C8-N9	1.458
N9-C10	1.439
C10-S11	1.824
S11-C12	1.821
C12-C13	1.537
C13-C14	1.538
C14-C15	1.532
C15-C1	1.530
C13-C4	1.533
C12-C7	1.535
C1-H16	1.092
C1-H17	1.094
C2-H18	1.094
C2-H19	1.092
C3-H20	1.094
C3-H21	1.094
C4-H22	1.095
C5-H23	1.089
C5-H24	1.097
C7-H25	1.091
C8-H26	1.091
C8-H27	1.089
N9-H28	1.013
C10-H29	1.088
C10-H30	1.090
C12-H31	1.094
C13-H32	1.096
C14-H33	1.093
C14-H34	1.090
C15-H35	1.094
C15-H36	1.091

angle	value (degrees)
C2-C1-C15	116.1
C1-C2-C3	115.1
C2-C3-C4	112.5
C3-C4-C5	111.5
C3-C4-C13	113.6
C5-C4-C13	109.5
C4-C5-O6	111.8
C5-O6-C7	114.2
O6-C7-C8	110.0
O6-C7-C12	111.3
C8-C7-C12	114.5
C7-C8-N9	115.2
C8-N9-C10	111.9
N9-C10-S11	114.7